## Vibrations, calculated (gas phase, harmonic)

### C#C[C@@H](CO)[C@@]12C[C@H](NC(C)=O)C[C@@]1([N+](=O)[O-])CCN2, C13H19N3O4

Frequencies (harmonic, cm-1): 13, 41, 53, 57, 79, 88, 101, 139, 150, 190, 202, 216, 244, 251, 266, 276, 296, 316, 362, 381, 399, 416, 436, 467, 484, 495, 524, 533, 540, 551, 611, 634, 653, 654, 661, 667, 718, 723, 784, 830, 847, 860, 868, 897, 922, 935, 961, 1000, 1013, 1013, 1030, 1038, 1048, 1058, 1060, 1093, 1099, 1112, 1156, 1177, 1189, 1210, 1219, 1228, 1244, 1246, 1267, 1270, 1284, 1297, 1304, 1326, 1330, 1355, 1360, 1376, 1383, 1385, 1409, 1430, 1456, 1480, 1489, 1496, 1497, 1505, 1531, 1541, 1547, 1602, 1740, 2166, 3023, 3034, 3056, 3066, 3083, 3087, 3103, 3105, 3120, 3122, 3137, 3152, 3153, 3161, 3162, 3455, 3575, 3643, 3858
Zero-point energy: 849.0 kJ/mol
Entropy at 298.15 K (vibrations below 60 cm^-1 counted as 60): 592.7 J/(mol K)
Rotational constants (GHz): 0.469, 0.296, 0.228

### C#C[C@@H](CO)[C@@]12C[C@H](NC(C)=O)C[C@]1([N+](=O)[O-])CCN2, C13H19N3O4

Frequencies (harmonic, cm-1): 27, 44, 49, 57, 65, 82, 90, 121, 133, 158, 162, 191, 202, 214, 249, 268, 306, 316, 349, 386, 394, 402, 433, 447, 465, 491, 514, 536, 565, 613, 630, 649, 651, 661, 670, 709, 726, 760, 780, 836, 865, 869, 914, 929, 953, 960, 969, 987, 993, 1009, 1020, 1052, 1060, 1066, 1087, 1094, 1111, 1120, 1145, 1175, 1178, 1204, 1238, 1251, 1270, 1274, 1280, 1295, 1299, 1312, 1326, 1337, 1358, 1362, 1376, 1391, 1396, 1403, 1407, 1462, 1478, 1481, 1483, 1491, 1499, 1502, 1514, 1523, 1531, 1590, 1748, 2170, 3023, 3036, 3057, 3065, 3072, 3076, 3082, 3092, 3113, 3125, 3137, 3142, 3148, 3155, 3159, 3457, 3482, 3642, 3715
Zero-point energy: 849.3 kJ/mol
Entropy at 298.15 K (vibrations below 60 cm^-1 counted as 60): 604.3 J/(mol K)
Rotational constants (GHz): 0.479, 0.269, 0.248

### C#C[C@@H](CO)[C@]12C[C@@H](NC(C)=O)C[C@@]1([N+](=O)[O-])CCN2, C13H19N3O4

Frequencies (harmonic, cm-1): 38, 43, 60, 63, 70, 80, 98, 112, 130, 141, 176, 197, 216, 219, 236, 243, 292, 330, 346, 378, 383, 409, 414, 442, 456, 476, 516, 533, 568, 601, 620, 638, 652, 665, 670, 718, 738, 769, 779, 800, 850, 872, 874, 897, 934, 951, 967, 985, 1002, 1025, 1026, 1046, 1058, 1064, 1066, 1103, 1104, 1118, 1128, 1160, 1179, 1201, 1224, 1248, 1251, 1264, 1267, 1294, 1305, 1323, 1340, 1351, 1356, 1362, 1386, 1388, 1392, 1395, 1411, 1436, 1472, 1475, 1480, 1487, 1495, 1499, 1518, 1523, 1545, 1594, 1737, 2162, 3011, 3044, 3055, 3064, 3070, 3085, 3088, 3109, 3113, 3123, 3131, 3135, 3141, 3150, 3152, 3454, 3537, 3602, 3802
Zero-point energy: 848.0 kJ/mol
Entropy at 298.15 K (vibrations below 60 cm^-1 counted as 60): 605.2 J/(mol K)
Rotational constants (GHz): 0.560, 0.252, 0.226

### CO[C@@](O)(C=O)CCl, C4H7ClO3

Frequencies (harmonic, cm-1): 82, 96, 110, 152, 197, 279, 291, 337, 375, 421, 488, 613, 633, 798, 839, 900, 955, 1035, 1102, 1119, 1181, 1196, 1229, 1290, 1325, 1374, 1445, 1476, 1480, 1502, 1526, 1780, 2996, 3029, 3108, 3115, 3163, 3180, 3711
Zero-point energy: 298.7 kJ/mol
Entropy at 298.15 K (vibrations below 60 cm^-1 counted as 60): 392.8 J/(mol K)
Rotational constants (GHz): 2.763, 1.213, 1.016

### N[C@@H]1C[C@@H](OC(F)(F)F)C[C@@H]1S(=O)(=O)c1nnns1, C7H9F3N4O3S2

Frequencies (harmonic, cm-1): 21, 27, 43, 57, 64, 86, 120, 151, 155, 183, 200, 230, 264, 312, 317, 330, 349, 376, 412, 443, 461, 481, 545, 580, 589, 596, 620, 634, 653, 660, 666, 711, 737, 770, 843, 861, 892, 921, 930, 941, 972, 980, 1023, 1052, 1082, 1113, 1138, 1144, 1182, 1188, 1190, 1208, 1219, 1262, 1266, 1274, 1297, 1320, 1332, 1337, 1360, 1365, 1383, 1418, 1423, 1435, 1477, 1491, 1657, 3051, 3074, 3083, 3112, 3120, 3138, 3151, 3514, 3610
Zero-point energy: 500.5 kJ/mol
Entropy at 298.15 K (vibrations below 60 cm^-1 counted as 60): 567.5 J/(mol K)
Rotational constants (GHz): 0.833, 0.146, 0.141

### N[C@@H]1C[C@H](OC(F)(F)F)C[C@@H]1S(=O)(=O)c1nnns1, C7H9F3N4O3S2

Frequencies (harmonic, cm-1): 21, 24, 40, 50, 71, 83, 107, 151, 167, 186, 216, 237, 255, 281, 315, 325, 348, 368, 419, 444, 458, 489, 530, 542, 580, 594, 622, 631, 650, 661, 672, 694, 723, 739, 855, 878, 898, 913, 922, 932, 1010, 1022, 1025, 1094, 1101, 1128, 1140, 1145, 1180, 1187, 1190, 1208, 1235, 1262, 1267, 1290, 1307, 1318, 1324, 1336, 1353, 1367, 1387, 1422, 1434, 1436, 1491, 1506, 1657, 3048, 3057, 3067, 3076, 3106, 3127, 3154, 3512, 3608
Zero-point energy: 500.4 kJ/mol
Entropy at 298.15 K (vibrations below 60 cm^-1 counted as 60): 567.7 J/(mol K)
Rotational constants (GHz): 0.946, 0.141, 0.137